# Computed isomers (gas phase, 298.15 K)

## C8H14O3 (±0.02 eV)

| isomer | enthalpy above the lowest of these (eV) |
| --- | --- |
| COC(=O)[C@@H]1CC[C@@H](O)CC1 | 0.340 |
| CO[C@@H]1CC[C@@H](C(=O)O)CC1 | 0.356 |
| CC(=O)O[C@H]1CC[C@@H](CO)C1 | 0.431 |
| CC(=O)O[C@@H]1CC[C@@H](O)CC1 | 0.114 |
| CO[C@H]1CC[C@@H](CC(=O)O)C1 | 0.550 |
| O=C(O)[C@@H]1CC[C@@H](CO)CC1 | 0.000 |

## C11H12ClN (±0.02 eV)

| isomer | enthalpy above the lowest of these (eV) |
| --- | --- |
| CC(C)(CCl)c1ccc(C#N)cc1 | 0.000 |
| Cc1ccc(CC[C@H](Cl)C#N)cc1 | 0.170 |
| NC/C=C/C=C/c1ccc(Cl)cc1 | 0.954 |
| CC#C[C@H](Cl)Cc1ccc(N)cc1 | 1.423 |
| C=CCC/N=C/c1ccc(Cl)cc1 | 1.056 |
| C=CCN/C=C/c1ccc(Cl)cc1 | 1.217 |

## C10H12O2 (±0.01 eV)

| isomer | enthalpy above the lowest of these (eV) |
| --- | --- |
| C=C/C=C(\CCO)C(=O)C#CC | 0.000 |
| C=C/C=C(/CCO)C(=O)C#CC | 0.182 |

## C9H19NO2S (±0.01 eV)

| isomer | enthalpy above the lowest of these (eV) |
| --- | --- |
| CO/C(CC(C)(C)C)=N/C[S@](C)=O | 0.000 |
| CO/C(CC(C)(C)C)=N\C[S@](C)=O | 0.188 |

## C4H3ClO (±0.013 eV)

| isomer | enthalpy above the lowest of these (eV) |
| --- | --- |
| O=C=C/C=C\Cl | 0.000 |
| C#C[C@H]1O[C@@H]1Cl | 1.758 |
| O=C[C@H]1C=C1Cl | 1.547 |
| C#CC(=O)CCl | 0.821 |
| O=CC1=C[C@H]1Cl | 1.487 |

## C6H8Cl2O2 (±0.02 eV)

| isomer | enthalpy above the lowest of these (eV) |
| --- | --- |
| O=C(/C=C(\O)CCl)CCCl | 0.000 |
| O=C(CCCl)C(=O)CCCl | 0.224 |